Computed enthalpies of isomers of C17H29N4O2P (isolated molecules, 298.15 K, ±0.3 kcal/mol)

isomer	relative enthalpy (kcal/mol)
C=CC[C@@]1(N)C[C@@H](Nc2ccn[nH]2)C[C@@]1([C@@H](C)C(=O)OC)P(C)C	0.0
C=CC[C@@]1(N)C[C@H](Nc2ccn[nH]2)C[C@@]1([C@H](C)C(=O)OC)P(C)C	0.6
C=CC[C@@]1(N)C[C@@H](Nc2ccn[nH]2)C[C@@]1([C@H](C)C(=O)OC)P(C)C	4.1
C=CC[C@@]1(N)C[C@@H](Nc2ccn[nH]2)C[C@]1([C@H](C)C(=O)OC)P(C)C	4.9